# Enthalpies of isomers of C8H10OSi, computed (gas phase, 298.15 K, machine-learned potential, ±0.8 kJ/mol)

isomer: relative enthalpy (kJ/mol)
[SiH3][C@H]1O[C@@H]1c1ccccc1: 0
[SiH3][C@H]1O[C@H]1c1ccccc1: 5